Electron affinities of radicals (calculated, gas phase, 298.15 K, from a machine-learned potential, ±0.5 kcal/mol)

radical: anion; electron affinity (kcal/mol)
CC#CCC([NH])C(F)F: CC#CCC([NH-])C(F)F; 31.5
CC(=O)[C]1CCC(=O)N1: CC(=O)[C-]1CCC(=O)N1; 37.5
COC(=O)CC([NH])(O)C1CO1: COC(=O)CC([NH-])(O)C1CO1; 41.1
CC(=O)C1C[CH]C(=O)N1: CC(=O)C1C[CH-]C(=O)N1; 41.3
[CH2]C(=O)Nc1ccc(C(C)C)[nH]1: [CH2-]C(=O)Nc1ccc(C(C)C)[nH]1; 46.2
CC(=O)[N]c1ccc(C(C)C)[nH]1: CC(=O)[N-]c1ccc(C(C)C)[nH]1; 49.7
CC(=O)NC1=CC=C(C(C)C)[N]1: CC(=O)Nc1ccc(C(C)C)[n-]1; 50.1
[CH2]C(=O)c1ccc2ccc(F)cc2n1: [CH2-]C(=O)c1ccc2ccc(F)cc2n1; 51.2
COC(=O)[CH]C(N)(O)C1CO1: COC(=O)[CH-]C(N)(O)C1CO1; 54.7
[CH2]C(=O)C1CCC(=O)N1: [CH2-]C(=O)C1CCC(=O)N1; 56.0
COC(=O)CC(N)([O])C1CO1: COC(=O)CC(N)([O-])C1CO1; 59.6
CC(=O)C1CCC(=O)[N]1: CC(=O)C1CCC(=O)[N-]1; 69.2
C=CC(OC(=O)[CH]C(=O)OC)OC(F)(F)F: C=CC(OC(=O)[CH-]C(=O)OC)OC(F)(F)F; 73.8